Calculated electron affinities of radicals (gas phase, 298.15 K, machine-learned potential, ±0.02 eV)

radical: anion | electron affinity (eV)
C=CCc1cc([CH]C(=O)O)no1: C=CCc1cc([CH-]C(=O)O)no1 | 2.338
C=Cc1cc(C[O])no1: C=Cc1cc(C[O-])no1 | 2.358
C=CCc1cc(CC([O])=O)no1: C=CCc1cc(CC(=O)[O-])no1 | 3.752
C=Cc1cc(C([O])=O)on1: C=Cc1cc(C(=O)[O-])on1 | 4.121